Calculated bonds broken and formed (gas phase, 298.15 K, bond dissociation enthalpies in kcal/mol, ±0.5 kcal/mol)

CSc1ccnc(C(C)=O)c1 + chlorine (ClCl) -> CSc1ccnc(C(C)=O)c1Cl + hydrogen chloride (Cl)
Broken: C-H in CSc1ccnc(C(C)=O)c1 114.4, Cl-Cl in chlorine (ClCl) 57.8
Formed: C-Cl in CSc1ccnc(C(C)=O)c1Cl 88.8, H-Cl in hydrogen chloride (Cl) 103.0
ΔH = 172.2 - 191.8 = -19.6 kcal/mol

CSc1ccnc(C)c1 + water (O) -> methanol (CO) + CSc1ccncc1
Broken: C-C in CSc1ccnc(C)c1 99.6, O-H in water (O) 118.6
Formed: C-O in methanol (CO) 91.8, C-H in CSc1ccncc1 106.9
ΔH = 218.2 - 198.7 = 19.5 kcal/mol

CSc1ccnc(C2CC2)c1 + hydrogen ([H][H]) -> cyclopropane (C1CC1) + CSc1ccncc1
Broken: C-C in CSc1ccnc(C2CC2)c1 110.7, H-H in hydrogen ([H][H]) 104.1
Formed: C-H in cyclopropane (C1CC1) 108.7, C-H in CSc1ccncc1 106.9
ΔH = 214.8 - 215.6 = -0.8 kcal/mol